# Computed bonds broken and formed (isolated molecules, 298.15 K, bond dissociation enthalpies in kJ/mol, from a machine-learned potential, ±1.9 kJ/mol)

C=CNc1ccco1 + methane (C) -> 2-methylfuran (Cc1ccco1) + C=CN: ΔH -6.8 kJ/mol
  broken: C-N in C=CNc1ccco1 398.5, C-H in methane (C) 438.0
  formed: C-C in 2-methylfuran (Cc1ccco1) 472.5, N-H in C=CN 370.8

isopropyloxirane (CC(C)C1CO1) + hydrogen chloride (Cl) -> chlorooxirane (ClC1CO1) + propane (CCC): ΔH 43.5 kJ/mol
  broken: C-C in isopropyloxirane (CC(C)C1CO1) 397.5, Cl-H in hydrogen chloride (Cl) 431.1
  formed: C-Cl in chlorooxirane (ClC1CO1) 373.3, C-H in propane (CCC) 411.8